# Calculated conformers (isolated molecules, atoms numbered as in the SMILES, hydrogens last, ±0.4 kJ/mol)

## CC(=O)[C@@H]1C[C@H](C#N)OC1=O

conformer  shape              energy above the lowest (kJ/mol)
1          C1-C2-C4-C5 -171°  0.00
2          C1-C2-C4-C5 81°    8.46

## COCC[C@@](N)(O)C(C)(C)C

conformer  shape                                                                                                                       energy above the lowest (kJ/mol)
1          C1-O2-C3-C4 -180°; O2-C3-C4-C5 -54°; C3-C4-C5-N6 -46°; C4-C5-N6-H19 65°; C4-C5-O7-H21 -47°; hydrogen bond O7-H···O2 1.97 Å  0.00
2          C1-O2-C3-C4 176°; O2-C3-C4-C5 -63°; C3-C4-C5-N6 -52°; C4-C5-N6-H19 170°; C4-C5-O7-H21 -40°; hydrogen bond O7-H···O2 1.87 Å  3.96
3          C1-O2-C3-C4 -78°; O2-C3-C4-C5 -55°; C3-C4-C5-N6 -54°; C4-C5-N6-H19 61°; C4-C5-O7-H21 -52°; hydrogen bond O7-H···O2 1.98 Å   5.11
4          C1-O2-C3-C4 -178°; O2-C3-C4-C5 53°; C3-C4-C5-N6 179°; C4-C5-N6-H19 169°; C4-C5-O7-H21 42°; hydrogen bond O7-H···O2 1.94 Å   7.96
5          C1-O2-C3-C4 -178°; O2-C3-C4-C5 70°; C3-C4-C5-N6 -72°; C4-C5-N6-H19 46°; C4-C5-O7-H21 68°; hydrogen bond N6-H···O2 2.07 Å    8.85

## CN(CC(N)=O)N=O

conformer  shape                                                                                                  energy above the lowest (kJ/mol)
1          C1-N2-C3-C4 88°; N2-C3-C4-N5 73°; C3-C4-N5-H14 -6°; C1-N2-N7-O8 -175°; hydrogen bond N5-H···O8 2.10 Å  0.00
2          C1-N2-C3-C4 70°; N2-C3-C4-N5 33°; C3-C4-N5-H14 172°; C1-N2-N7-O8 2°                                    6.95
3          C1-N2-C3-C4 -67°; N2-C3-C4-N5 -172°; C3-C4-N5-H14 176°; C1-N2-N7-O8 -2°                                12.84

## C#Cc1oc(N)c(/C=N/O)c1CO

conformer  shape                                                                                                                                energy above the lowest (kJ/mol)
1          O4-C5-N6-H15 -27°; C5-C7-C8-N9 -1°; C8-N9-O10-H18 -179°; C7-C11-C12-O13 56°; C11-C12-O13-H21 57°; hydrogen bond N6-H···N9 2.23 Å     0.00
2          O4-C5-N6-H15 150°; C5-C7-C8-N9 172°; C8-N9-O10-H18 -179°; C7-C11-C12-O13 60°; C11-C12-O13-H21 -67°; hydrogen bond O13-H···N9 2.02 Å  4.01
3          O4-C5-N6-H15 -29°; C5-C7-C8-N9 4°; C8-N9-O10-H18 -179°; C7-C11-C12-O13 -54°; C11-C12-O13-H21 180°; hydrogen bond N6-H···N9 2.22 Å    5.30
4          O4-C5-N6-H15 27°; C5-C7-C8-N9 -3°; C8-N9-O10-H18 177°; C7-C11-C12-O13 -76°; C11-C12-O13-H21 44°; hydrogen bond N6-H···N9 2.23 Å      8.04

## COC(=O)c1cccc(C(C)C)c1O

conformer  shape                                                                                                       energy above the lowest (kJ/mol)
1          C1-O2-C3-O4 0°; O2-C3-C5-C6 -1°; C8-C9-C10-C11 103°; C9-C13-O14-H28 -179°; hydrogen bond O14-H···O4 1.72 Å  0.00
2          C1-O2-C3-O4 0°; O2-C3-C5-C6 0°; C8-C9-C10-C11 -116°; C9-C13-O14-H28 -180°; hydrogen bond O14-H···O4 1.71 Å  3.08
3          C1-O2-C3-O4 0°; O2-C3-C5-C6 180°; C8-C9-C10-C11 62°; C9-C13-O14-H28 -180°                                   18.46

## C[C@@H]1CC[C@@H](C(C)(C)C)C1

conformer  shape             energy above the lowest (kJ/mol)
1          C4-C5-C6-C7 60°   0.00
2          C4-C5-C6-C7 -64°  1.36